Bond strengths (calculated, gas phase, 298.15 K, some bonds left out, machine-learned potential, ±0.02 eV):

O=C1CC1C1CC1

| bond | radicals formed | bond dissociation enthalpy (eV) |
| --- | --- | --- |
| C-H | O=C1C[C]1C1CC1 + hydrogen atom ([H]) | 4.071 |
| C-H | O=C1CC1[C]1CC1 + hydrogen atom ([H]) | 4.496 |
| C-H | O=C1CC1C1[CH]C1 + hydrogen atom ([H]) | 4.726 |

O=C1CC1C1CCC1

| bond | radicals formed | bond dissociation enthalpy (eV) |
| --- | --- | --- |
| C-H | O=C1C[C]1C1CCC1 + hydrogen atom ([H]) | 4.169 |
| C-H | O=C1CC1[C]1CCC1 + hydrogen atom ([H]) | 4.155 |
| C-H | O=C1CC1C1[CH]CC1 + hydrogen atom ([H]) | 4.360 |
| C-H | O=C1CC1C1C[CH]C1 + hydrogen atom ([H]) | 4.354 |